Calculated conformers (gas phase, atoms numbered as in the SMILES, hydrogens last, machine-learned potential, ±0.004 eV):

N#CCCP:

conformer: shape | ΔE (eV)
1: C2-C3-C4-P5 180°; C3-C4-P5-H10 -47° | 0.000
2: C2-C3-C4-P5 64°; C3-C4-P5-H10 -46° | 0.003
3: C2-C3-C4-P5 -66°; C3-C4-P5-H10 78° | 0.037
4: C2-C3-C4-P5 179°; C3-C4-P5-H10 76° | 0.038
5: C2-C3-C4-P5 65°; C3-C4-P5-H10 78° | 0.075

N#CCC[P@@H]C(N)=O:

1: C2-C3-C4-P5 -59°; C3-C4-P5-C6 -51°; C4-P5-C6-N7 149°; P5-C6-N7-H14 179° | 0.000
2: C2-C3-C4-P5 -177°; C3-C4-P5-C6 -57°; C4-P5-C6-N7 155°; P5-C6-N7-H14 6° | 0.049
3: C2-C3-C4-P5 175°; C3-C4-P5-C6 82°; C4-P5-C6-N7 155°; P5-C6-N7-H14 175° | 0.066
4: C2-C3-C4-P5 64°; C3-C4-P5-C6 83°; C4-P5-C6-N7 165°; P5-C6-N7-H14 173° | 0.070
5: C2-C3-C4-P5 64°; C3-C4-P5-C6 176°; C4-P5-C6-N7 145°; P5-C6-N7-H14 -11° | 0.094

N#CCC[P@@H]CC(=O)O:

1: C2-C3-C4-P5 -53°; C3-C4-P5-C6 -40°; C4-P5-C6-C7 -68°; P5-C6-C7-O8 80°; C6-C7-O9-H17 177° | 0.000
2: C2-C3-C4-P5 -179°; C3-C4-P5-C6 -174°; C4-P5-C6-C7 48°; P5-C6-C7-O8 76°; C6-C7-O9-H17 178° | 0.061
3: C2-C3-C4-P5 75°; C3-C4-P5-C6 -50°; C4-P5-C6-C7 -69°; P5-C6-C7-O8 10°; C6-C7-O9-H17 -176° | 0.088
4: C2-C3-C4-P5 -65°; C3-C4-P5-C6 -176°; C4-P5-C6-C7 47°; P5-C6-C7-O8 76°; C6-C7-O9-H17 179° | 0.094
5: C2-C3-C4-P5 -85°; C3-C4-P5-C6 69°; C4-P5-C6-C7 -90°; P5-C6-C7-O8 10°; C6-C7-O9-H17 -176° | 0.095

N#CCC[P@@H]CN:

1: C2-C3-C4-P5 -58°; C3-C4-P5-C6 -36°; C4-P5-C6-N7 -64°; P5-C6-N7-H15 -61° | 0.000
2: C2-C3-C4-P5 55°; C3-C4-P5-C6 58°; C4-P5-C6-N7 41°; P5-C6-N7-H15 62° | 0.038
3: C2-C3-C4-P5 66°; C3-C4-P5-C6 -176°; C4-P5-C6-N7 -74°; P5-C6-N7-H15 -66° | 0.045
4: C2-C3-C4-P5 -179°; C3-C4-P5-C6 -180°; C4-P5-C6-N7 -77°; P5-C6-N7-H15 175° | 0.052
5: C2-C3-C4-P5 60°; C3-C4-P5-C6 -89°; C4-P5-C6-N7 -74°; P5-C6-N7-H15 174° | 0.056